Isomers, calculated (gas phase, 298.15 K)

**C13H10F3NO (±0.03 eV)**

isomer: ΔH relative to the lowest isomer listed (eV)
- Nc1ccc(-c2ccc(OC(F)(F)F)cc2)cc1: 0.006
- Nc1ccc(-c2cccc(OC(F)(F)F)c2)cc1: 0.000

**C9H19P (±0.009 eV)**

- CP(C)[C@H]1CC[C@@H](C)CC1: 0.081
- CP(C)[C@H]1CC[C@H](C)CC1: 0.000

**C16H21ClN6O (±0.015 eV)**

- CN(C)[C@@]12CNC[C@H](C#N)[C@@]1(Nc1ccccn1)N[C@@H](Cl)[C@@H]2C=O: 0.536
- CN(C)[C@@]12CNC[C@@H](C#N)[C@]1(Nc1ccccn1)N[C@@H](Cl)[C@@H]2C=O: 0.000
- CN(C)[C@@]12CNC[C@@H](C#N)[C@]1(Nc1ccccn1)N[C@H](Cl)[C@@H]2C=O: 0.067
- CN(C)[C@@]12CNC[C@@H](C#N)[C@@]1(Nc1ccccn1)N[C@@H](Cl)[C@H]2C=O: 0.691

**C13H22O3S (±0.012 eV)**

- O=C(O[C@@H]1CCC[C@H](O)SC1)C1CCCCC1: 0.000
- O=C(O[C@@H]1CCC[C@@H](O)SC1)C1CCCCC1: 0.106